## Isomers, computed (gas phase, 298.15 K, ±0.01 eV)

### C9H11NO2

isomer	enthalpy above the lowest of these (eV)
C/N=C(\Cc1ccco1)C(C)=O	0.000
C/N=C(/Cc1ccco1)C(C)=O	0.156

### C11H17N3O

isomer	enthalpy above the lowest of these (eV)
CO/C(CN(C)C)=N/Cc1ccncc1	0.000
CO/C(CN(C)C)=N\Cc1ccncc1	0.136